Tautomeric equilibria (calculated, isolated molecules, 298.15 K, machine-learned potential, ±1.9 kJ/mol)

| tautomer A | tautomer B | ΔH (A to B) (kJ/mol) | ΔG (A to B) (kJ/mol) | B at equilibrium (%) |
| --- | --- | --- | --- | --- |
| CS(=O)(=O)c1cc(=O)[nH]o1 | CS(=O)(=O)c1cc(O)no1 | -24 | -23 | >99 |
| CS(=O)(=O)c1cc(=O)o[nH]1 | CS(=O)(=O)c1cc(O)on1 | -1 | -2 | 66 |
| CS(=O)(=O)C1=NOC(=O)C1 | CS(=O)(=O)c1cc(O)on1 | 21 | 21 | <1 |
| CS(=O)(=O)C1=NOC(=S)C1 | CS(=O)(=O)c1cc(S)on1 | -29 | -32 | >99 |
| CS(=O)(=O)c1cc(=S)o[nH]1 | CS(=O)(=O)c1cc(S)on1 | -42 | -47 | >99 |
| C=C(O)N=c1cc(SC)o[nH]1 | CSc1cc(NC(C)=O)no1 | -166 | -169 | >99 |
| CSc1cc(=NC(C)=O)[nH]o1 | CSc1cc(NC(C)=O)no1 | -67 | -68 | >99 |
| CSc1cc(N=C(C)O)no1 | CSc1cc(NC(C)=O)no1 | -27 | -31 | >99 |
| C=C(O)Nc1cc(SC)on1 | CSc1cc(NC(C)=O)no1 | -99 | -101 | >99 |
| CSc1cc(=O)[nH]o1 | CSc1cc(O)no1 | -17 | -17 | >99 |
| C=C(O)Oc1cc(SC)no1 | CSc1cc(OC(C)=O)on1 | -109 | -109 | >99 |
| Cc1cc(=O)[nH]o1 | Cc1cc(O)no1 | -16 | -16 | >99 |
| FC(F)(F)c1cc(=S)o[nH]1 | FC(F)(F)c1cc(S)on1 | -46 | -51 | >99 |
| FC(F)(F)C1=NOC(=S)C1 | FC(F)(F)c1cc(S)on1 | -32 | -36 | >99 |
| N#Cc1cc(=O)[nH]o1 | N#Cc1cc(O)no1 | -26 | -26 | >99 |
| N=C(O)c1cc(-c2ccccc2)no1 | NC(=O)c1cc(-c2ccccc2)no1 | -51 | -53 | >99 |
| N=C(O)c1cc(-c2ccccc2)on1 | NC(=O)c1cc(-c2ccccc2)on1 | -53 | -56 | >99 |